Deprotonation enthalpies (calculated, isolated molecules, 298.15 K, machine-learned potential, ±2 kJ/mol):

**NCCOC(=O)C(N)[N+](=O)[O-]**

ion formed: atom, deprotonation enthalpy (kJ/mol)
NCCOC(=O)[C-](N)[N+](=O)[O-]: C, 1411
[NH-]CCOC(=O)C(N)[N+](=O)[O-]: N, 1611

**O=CC1CCN(F)CC1**

O=C[C-]1CCN(F)CC1: C, 1486

**COC(=O)C1CN(S)CCO1**

COC(=O)C1CN([S-])CCO1: S, 1454
COC(=O)[C-]1CN(S)CCO1: C, 1530

**CNc1ccc(C#CN2CCCC(C#N)CS2)cc1**

C[N-]c1ccc(C#CN2CCCC(C#N)CS2)cc1: N, 1483

**N#CNC(OC(F)(F)F)C(=O)O**

N#CNC(OC(F)(F)F)C(=O)[O-]: O, 1317
N#C[N-]C(OC(F)(F)F)C(=O)O: N, 1321
N#CN[C-](OC(F)(F)F)C(=O)O: C, 1431